## Conformers, computed (isolated molecules, atoms numbered as in the SMILES, hydrogens last, from a machine-learned potential, ±0.1 kcal/mol)

### C#C[C@@H]1CN[C@H]2C[C@@H](NO)CCN[C@H]2C1

| conformer | shape | energy above the lowest (kcal/mol) |
| --- | --- | --- |
| 1 | C7-C8-N9-O10 178°; C8-N9-O10-H26 126° | 0.00 |
| 2 | C7-C8-N9-O10 177°; C8-N9-O10-H26 124° | 0.09 |
| 3 | C7-C8-N9-O10 178°; C8-N9-O10-H26 125° | 0.79 |
| 4 | C7-C8-N9-O10 54°; C8-N9-O10-H26 124° | 0.81 |

### C#C[C@@H]1CN[C@H]2CCCCCC[C@@H]12

| conformer | shape | energy above the lowest (kcal/mol) |
| --- | --- | --- |
| 1 | differs in other angles | 0.00 |
| 2 | differs in other angles | 0.02 |
| 3 | differs in other angles | 3.12 |
| 4 | differs in other angles | 3.54 |
| 5 | differs in other angles | 4.23 |

### C#C[C@@H]1CN[C@H]2CCCCCC[C@H]12

| conformer | shape | energy above the lowest (kcal/mol) |
| --- | --- | --- |
| 1 | differs in other angles | 0.00 |
| 2 | differs in other angles | 1.72 |
| 3 | differs in other angles | 1.76 |
| 4 | differs in other angles | 1.81 |
| 5 | differs in other angles | 3.65 |

### C#C[C@@H]1CN[C@@H]2O[C@@H](S(C)(=O)=O)[C@H]3SCC[C@]123

| conformer | shape | energy above the lowest (kcal/mol) |
| --- | --- | --- |
| 1 | O7-C8-S9-C10 -48° | 0.00 |
| 2 | O7-C8-S9-C10 -162° | 0.68 |
| 3 | O7-C8-S9-C10 100° | 2.94 |